Computed heats of reaction (gas phase, 298.15 K, from a machine-learned potential, ±3 kJ/mol)

| reaction | type | heat of reaction (kJ/mol) | Gibbs energy of reaction (kJ/mol) |
| --- | --- | --- | --- |
| O=[N+]([O-])C=Cc1ccccc1 + ClCl → O=[N+]([O-])C=Cc1ccccc1Cl + Cl | chlorination of the aromatic ring | -116.6 | -114.0 |
| O=[N+]([O-])C=Cc1ccccc1 + O → O=[N+]([O-])C(O)Cc1ccccc1 | addition of water to the C=C bond | -54.7 | -6.4 |
| O=[N+]([O-])C=Cc1ccccc1 + O → O=[N+]([O-])CC(O)c1ccccc1 | addition of water to the C=C bond | -38.1 | 10.6 |
| O=[N+]([O-])C=Cc1ccccc1 + O[N+](=O)[O-] → O=[N+]([O-])C=Cc1ccc([N+](=O)[O-])cc1 + O | nitration of the aromatic ring with nitric acid | -120.1 | -114.6 |
| C#CC(CCl)c1ccccc1 + C → C#CCc1ccccc1 + CCCl | exchange of groups with methane | 13.8 | 3.7 |
| C#CC(CCl)c1ccccc1 + C → C#CCCCl + Cc1ccccc1 | exchange of groups with methane | 10.7 | -2.2 |
| C#CC(CCl)c1ccccc1 → C#CC(=C)c1ccccc1 + Cl | loss of hydrogen chloride | 38.5 | -5.2 |
| C#CC(CCl)c1ccccc1 + ClCl → C#CC(CCl)c1cccc(Cl)c1 + Cl | chlorination of the aromatic ring | -123.0 | -120.3 |
| CC(C)(C)C(N)C(=O)NCc1ccccc1 + ClCl → CC(C)(C)C(N)C(=O)NCc1ccccc1Cl + Cl | chlorination of the aromatic ring | -121.1 | -119.9 |
| CC(C)(C)C(N)C(=O)NCc1ccccc1 + ClCl → CC(C)(C)C(N)C(=O)NCc1ccc(Cl)cc1 + Cl | chlorination of the aromatic ring | -119.2 | -117.3 |
| CC(C)(C)C(N)C(=O)NCc1ccccc1 + O[N+](=O)[O-] → CC(C)(C)C(N)C(=O)NCc1ccc([N+](=O)[O-])cc1 + O | nitration of the aromatic ring with nitric acid | -126.4 | -121.2 |
| CC(C)(C)C(N)C(=O)NCc1ccccc1 + O → CC(C)(C)C(N)C(=O)O + NCc1ccccc1 | hydrolysis of the C(=O)-N bond | 37.6 | 24.4 |
| CC(=O)c1cccc(NC(=O)CCO)c1 + C → CC(=O)c1cccc(NC=O)c1 + CCCO | exchange of groups with methane | 47.3 | 35.5 |
| CC(=O)c1cccc(NC(=O)CCO)c1 + ClCl → CC(=O)c1cc(Cl)cc(NC(=O)CCO)c1 + Cl | chlorination of the aromatic ring | -120.1 | -118.2 |
| CC(=O)c1cccc(NC(=O)CCO)c1 + O → CC(O)(O)c1cccc(NC(=O)CCO)c1 | hydration of the carbonyl group | -10.9 | 38.7 |
| CC(=O)c1cccc(NC(=O)CCO)c1 + ClCl → O=C(CCO)Nc1cccc(C(=O)CCl)c1 + Cl | chlorination of a saturated carbon | -99.8 | -96.3 |
| CC(=O)Oc1cccc2cc(N(C)C)[nH]c12 + O → CC(=O)O + CN(C)c1cc2cccc(O)c2[nH]1 | hydrolysis of the C(=O)-O bond | -4.2 | -11.5 |
| CC(=O)Oc1cccc2cc(N(C)C)[nH]c12 + O[N+](=O)[O-] → CC(=O)Oc1cc([N+](=O)[O-])cc2cc(N(C)C)[nH]c12 + O | nitration of the aromatic ring with nitric acid | -136.4 | -130.6 |
| CC(=O)Oc1cccc2cc(N(C)C)[nH]c12 + C → CC + CN(C)c1cc2cccc(OC=O)c2[nH]1 | exchange of groups with methane | 42.5 | 41.5 |
| CC(=O)Oc1cccc2cc(N(C)C)[nH]c12 + ClCl → CN(C)c1cc2cccc(OC(=O)CCl)c2[nH]1 + Cl | chlorination of a saturated carbon | -95.9 | -91.6 |
| CN(C)c1nccc(S(C)(=O)=O)n1 + ClCl → CN(C)c1nccc(S(=O)(=O)CCl)n1 + Cl | chlorination of a saturated carbon | -97.3 | -93.7 |
| CN(C)c1nccc(S(C)(=O)=O)n1 + ClCl → CN(C)c1nc(Cl)cc(S(C)(=O)=O)n1 + Cl | chlorination of the aromatic ring | -129.0 | -127.3 |
| CN(C)c1nccc(S(C)(=O)=O)n1 + O[N+](=O)[O-] → CN(C)c1ncc([N+](=O)[O-])c(S(C)(=O)=O)n1 + O | nitration of the aromatic ring with nitric acid | -84.2 | -78.0 |
| CN(C)c1nccc(S(C)(=O)=O)n1 + O[N+](=O)[O-] → CN(C)c1nc([N+](=O)[O-])cc(S(C)(=O)=O)n1 + O | nitration of the aromatic ring with nitric acid | -110.6 | -105.3 |
| COC(=O)c1nc2ccc(N)cc2[nH]1 + O[N+](=O)[O-] → COC(=O)c1nc2ccc(N)c([N+](=O)[O-])c2[nH]1 + O | nitration of the aromatic ring with nitric acid | -146.9 | -140.0 |
| COC(=O)c1nc2ccc(N)cc2[nH]1 + ClCl → Nc1ccc2nc(C(=O)OCCl)[nH]c2c1 + Cl | chlorination of a saturated carbon | -116.1 | -112.0 |
| COC(=O)c1nc2ccc(N)cc2[nH]1 + ClCl → COC(=O)c1nc2cc(Cl)c(N)cc2[nH]1 + Cl | chlorination of the aromatic ring | -123.8 | -121.2 |
| COC(=O)c1nc2ccc(N)cc2[nH]1 + C → COC=O + Cc1nc2ccc(N)cc2[nH]1 | exchange of groups with methane | 27.5 | 16.2 |
| CN(CO)C(=O)CF + ClCl → CN(C(=O)CF)C(O)Cl + Cl | chlorination of a saturated carbon | -129.4 | -124.7 |
| CN(CO)C(=O)CF + C → CCF + CN(C=O)CO | exchange of groups with methane | 9.4 | 0.6 |
| CN(CO)C(=O)CF + O → CNCO + O=C(O)CF | hydrolysis of the C(=O)-N bond | 30.6 | 23.7 |
| CN(CO)C(=O)CF + C → CC(=O)N(C)CO + CF | exchange of groups with methane | 5.2 | -0.7 |
| C=CCC(C=C)CC(S)C=C + BrBr → C=CCC(C=C)CC(S)C(Br)CBr | addition of bromine to the C=C bond | -115.2 | -63.3 |
| C=CCC(C=C)CC(S)C=C + C → C=CCC(C=C)CC + C=CCS | exchange of groups with methane | 23.2 | 11.4 |
| C=CCC(C=C)CC(S)C=C + [H][H] → C=CCC(CC)CC(S)C=C | hydrogenation of the C=C bond | -120.6 | -82.5 |
| C=CCC(C=C)CC(S)C=C + C → C=CC + C=CC(C)CC(S)C=C | exchange of groups with methane | 13.1 | 5.7 |
| CCC=CNC(C)=O + Br → CCC(Br)CNC(C)=O | addition of hydrogen bromide to the C=C bond | -70.1 | -21.7 |
| CCC=CNC(C)=O + ClCl → CC(=O)NC=CC(C)Cl + Cl | chlorination of a saturated carbon | -131.0 | -127.8 |
| CCC=CNC(C)=O + Cl → CCC(Cl)CNC(C)=O | addition of hydrogen chloride to the C=C bond | -62.1 | -16.1 |
| CCC=CNC(C)=O + O → CC(=O)O + CCC=CN | hydrolysis of the C(=O)-N bond | 18.3 | 14.0 |
| NNc1cc(F)ccc1[N+](=O)[O-] + O[N+](=O)[O-] → NNc1cc(F)c([N+](=O)[O-])cc1[N+](=O)[O-] + O | nitration of the aromatic ring with nitric acid | -95.3 | -88.8 |
| NNc1cc(F)ccc1[N+](=O)[O-] + ClCl → NNc1c([N+](=O)[O-])ccc(F)c1Cl + Cl | chlorination of the aromatic ring | -80.4 | -75.7 |
| NNc1cc(F)ccc1[N+](=O)[O-] + O[N+](=O)[O-] → NNc1cc(F)cc([N+](=O)[O-])c1[N+](=O)[O-] + O | nitration of the aromatic ring with nitric acid | -76.1 | -68.1 |
| NNc1cc(F)ccc1[N+](=O)[O-] + ClCl → NNc1cc(F)c(Cl)cc1[N+](=O)[O-] + Cl | chlorination of the aromatic ring | -105.7 | -103.5 |